# Calculated electron affinities of radicals (gas phase, 298.15 K, machine-learned potential, ±0.02 eV)

radical: anion; electron affinity (eV)
- O=C(O)[CH]C(F)C(F)F: O=C(O)[CH-]C(F)C(F)F; 2.680
- [O]C(=O)CC(F)C(F)F: O=C([O-])CC(F)C(F)F; 4.032